## Computed proton affinities (gas phase, 298.15 K, machine-learned potential, ±0.5 kcal/mol)

### CS(=O)(=O)c1ncccc1Cl

{"ion_formed": "CS(=O)(=O)c1[nH+]cccc1Cl", "atom": "N", "proton_affinity_kcal_per_mol": 214.1}
{"ion_formed": "CS(=O)(=[OH+])c1ncccc1Cl", "atom": "O", "proton_affinity_kcal_per_mol": 201.8}

### O=C(NC1(C#Cc2nnn[nH]2)CCNCC1)c1cccc(O)c1

{"ion_formed": "O=C(NC1(C#Cc2nnn[nH]2)CC[NH2+]CC1)c1cccc(O)c1", "atom": "N", "proton_affinity_kcal_per_mol": 229.3}
{"ion_formed": "O=C(NC1(C#Cc2n[nH+]n[nH]2)CCNCC1)c1cccc(O)c1", "atom": "N", "proton_affinity_kcal_per_mol": 221.5}
{"ion_formed": "O=C(NC1(C#Cc2[nH]nn[nH+]2)CCNCC1)c1cccc(O)c1", "atom": "N", "proton_affinity_kcal_per_mol": 221.4}
{"ion_formed": "Oc1cccc(C(=[OH+])NC2(C#Cc3nnn[nH]3)CCNCC2)c1", "atom": "O", "proton_affinity_kcal_per_mol": 213.1}
{"ion_formed": "O=C(NC1(C#Cc2nn[nH+][nH]2)CCNCC1)c1cccc(O)c1", "atom": "N", "proton_affinity_kcal_per_mol": 209.4}

### ON=Cn1ncnc1Cl

{"ion_formed": "ON=Cn1nc[nH+]c1Cl", "atom": "N", "proton_affinity_kcal_per_mol": 209.3}
{"ion_formed": "ON=Cn1[nH+]cnc1Cl", "atom": "N", "proton_affinity_kcal_per_mol": 204.2}
{"ion_formed": "O[NH+]=Cn1ncnc1Cl", "atom": "N", "proton_affinity_kcal_per_mol": 202.9}

### CCc1cnc([N+](=O)[O-])cn1

{"ion_formed": "CCc1cnc([N+](=O)[O-])c[nH+]1", "atom": "N", "proton_affinity_kcal_per_mol": 203.5}
{"ion_formed": "CCc1c[nH+]c([N+](=O)[O-])cn1", "atom": "N", "proton_affinity_kcal_per_mol": 201.4}

### CNc1conn1

{"ion_formed": "C[NH2+]c1conn1", "atom": "N", "proton_affinity_kcal_per_mol": 200.5}
{"ion_formed": "CNc1co[nH+]n1", "atom": "N", "proton_affinity_kcal_per_mol": 194.3}

### N#Cc1ccc2cccc(Cl)c2c1

{"ion_formed": "[NH+]#Cc1ccc2cccc(Cl)c2c1", "atom": "N", "proton_affinity_kcal_per_mol": 196.3}

### O=C(O)C1=CCC1

{"ion_formed": "OC(=[OH+])C1=CCC1", "atom": "O", "proton_affinity_kcal_per_mol": 197.1}

### COC(=O)CNS(=O)(=O)CC1CC1

{"ion_formed": "COC(=[OH+])CNS(=O)(=O)CC1CC1", "atom": "O", "proton_affinity_kcal_per_mol": 208.1}
{"ion_formed": "COC(=O)CNS(=O)(=[OH+])CC1CC1", "atom": "O", "proton_affinity_kcal_per_mol": 207.3}

### CN(C)c1cnc(C#CNNCCOCN)o1

{"ion_formed": "CN(C)c1cnc(C#CNNCCOC[NH3+])o1", "atom": "N", "proton_affinity_kcal_per_mol": 243.7}
{"ion_formed": "CN(C)c1c[nH+]c(C#CNNCCOCN)o1", "atom": "N", "proton_affinity_kcal_per_mol": 241.2}
{"ion_formed": "CN(C)c1cnc(C#CN[NH2+]CCOCN)o1", "atom": "N", "proton_affinity_kcal_per_mol": 227.1}
{"ion_formed": "CN(C)c1cnc(C#C[NH2+]NCCOCN)o1", "atom": "N", "proton_affinity_kcal_per_mol": 218.1}
{"ion_formed": "C[NH+](C)c1cnc(C#CNNCCOCN)o1", "atom": "N", "proton_affinity_kcal_per_mol": 217.8}
{"ion_formed": "CN(C)c1cnc(C#CNNCC[OH+]CN)o1", "atom": "O", "proton_affinity_kcal_per_mol": 214.7}

### COC(C=O)Oc1nnn[nH]1

{"ion_formed": "COC(C=O)Oc1[nH]nn[nH+]1", "atom": "N", "proton_affinity_kcal_per_mol": 211.6}
{"ion_formed": "COC(C=O)Oc1n[nH+]n[nH]1", "atom": "N", "proton_affinity_kcal_per_mol": 210.7}
{"ion_formed": "COC(C=O)Oc1nn[nH+][nH]1", "atom": "N", "proton_affinity_kcal_per_mol": 198.2}

### ONc1ccnc2ncnnc12

{"ion_formed": "ONc1cc[nH+]c2ncnnc12", "atom": "N", "proton_affinity_kcal_per_mol": 226.6}
{"ion_formed": "ONc1ccnc2nc[nH+]nc12", "atom": "N", "proton_affinity_kcal_per_mol": 215.1}
{"ion_formed": "ONc1ccnc2[nH+]cnnc12", "atom": "N", "proton_affinity_kcal_per_mol": 214.6}
{"ion_formed": "ONc1ccnc2ncn[nH+]c12", "atom": "N", "proton_affinity_kcal_per_mol": 208.5}
{"ion_formed": "O[NH2+]c1ccnc2ncnnc12", "atom": "N", "proton_affinity_kcal_per_mol": 192.4}

### NC(S)C(=O)NCCc1ccccc1

{"ion_formed": "[NH3+]C(S)C(=O)NCCc1ccccc1", "atom": "N", "proton_affinity_kcal_per_mol": 225.1}
{"ion_formed": "NC(S)C(=[OH+])NCCc1ccccc1", "atom": "O", "proton_affinity_kcal_per_mol": 221.1}
{"ion_formed": "NC([SH2+])C(=O)NCCc1ccccc1", "atom": "S", "proton_affinity_kcal_per_mol": 199.0}